## Bonds broken and formed, computed (gas phase, 298.15 K, bond dissociation enthalpies in kJ/mol, machine-learned potential, ±2 kJ/mol)

C#CCC=CC(=O)CP(C)C + ClCl (chlorine) → CP(C)CC(=O)Cl + C#CCC=CCl; broken C-C in C#CCC=CC(=O)CP(C)C 407, Cl-Cl in ClCl (chlorine) 242; formed C-Cl in CP(C)CC(=O)Cl 352, C-Cl in C#CCC=CCl 400; ΔH 649 - 752 = -103 kJ/mol